Calculated geometry and vibrations (isolated molecules, Å, at the energy minimum):

C=CCN[C@@H](B(O)O)C(=O)O, C5H10BNO4

Vibrational wavenumbers, cm⁻¹: 51, 58, 77, 86, 115, 153, 169, 279, 292, 309, 360, 431, 477, 534, 559, 580, 620, 650, 672, 718, 751, 829, 885, 931, 952, 959, 999, 1021, 1057, 1092, 1103, 1133, 1167, 1178, 1196, 1266, 1310, 1316, 1351, 1362, 1396, 1464, 1496, 1509, 1511, 1698, 1818, 3003, 3031, 3054, 3146, 3163, 3240, 3494, 3723, 3766, 3849
Zero-point energy: 104.9 kcal/mol
Entropy at 298.15 K (vibrations below 60 cm^-1 counted as 60): 454.2 J/(mol K)
Rotational constants (GHz): 1.621, 0.658, 0.501

21
C5H10BNO4
C 3.363 -1.392 0.270
C 2.221 -1.476 -0.409
C 1.296 -0.321 -0.617
N -0.027 -0.630 -0.068
C -0.992 0.447 -0.242
B -2.494 -0.136 -0.144
O -3.590 0.648 -0.022
O -2.640 -1.473 -0.228
C -0.758 1.612 0.678
O -0.007 1.633 1.615
O -1.548 2.670 0.356
H 3.682 -0.458 0.713
H 4.007 -2.250 0.398
H 1.908 -2.423 -0.835
H 1.729 0.583 -0.174
H 1.164 -0.141 -1.686
H 0.083 -0.798 0.927
H -0.909 0.829 -1.266
H -3.366 1.579 0.041
H -1.759 -1.861 -0.319
H -1.364 3.358 1.009

CC(=O)O[C@@H](CF)Cc1ccco1, C9H11FO3

Vibrational wavenumbers, cm⁻¹: 27, 42, 52, 64, 83, 98, 137, 183, 230, 257, 323, 344, 426, 468, 598, 610, 625, 657, 662, 746, 780, 816, 845, 878, 900, 906, 938, 950, 983, 1025, 1036, 1064, 1074, 1108, 1130, 1147, 1181, 1226, 1245, 1269, 1284, 1293, 1326, 1388, 1410, 1415, 1420, 1426, 1472, 1481, 1487, 1513, 1553, 1652, 1797, 3050, 3066, 3067, 3088, 3127, 3138, 3142, 3182, 3258, 3269, 3292
Zero-point energy: 119.7 kcal/mol
Entropy at 298.15 K (vibrations below 60 cm^-1 counted as 60): 482.9 J/(mol K)
Rotational constants (GHz): 1.084, 0.538, 0.431

24
C9H11FO3
C -0.859 -2.812 1.302
C -1.288 -1.778 0.305
O -1.949 -1.984 -0.680
O -0.835 -0.558 0.658
C -1.152 0.514 -0.242
C -2.554 1.014 0.004
F -2.639 1.617 1.250
C -0.103 1.591 -0.015
C 1.265 1.131 -0.356
C 2.397 0.946 0.366
C 3.387 0.456 -0.549
C 2.776 0.380 -1.754
O 1.480 0.788 -1.659
H -1.298 -2.582 2.270
H 0.222 -2.787 1.414
H -1.184 -3.790 0.968
H -1.105 0.139 -1.265
H -3.266 0.193 -0.026
H -2.817 1.759 -0.747
H -0.125 1.900 1.028
H -0.369 2.458 -0.624
H 2.510 1.131 1.419
H 4.408 0.199 -0.335
H 3.101 0.075 -2.730

Fc1nc2c([nH]1)CCCC2, C7H9FN2

Vibrational wavenumbers, cm⁻¹: 96, 206, 225, 281, 312, 330, 419, 439, 466, 537, 625, 668, 678, 699, 797, 838, 864, 929, 948, 977, 1052, 1085, 1106, 1159, 1171, 1178, 1209, 1267, 1274, 1299, 1340, 1372, 1382, 1399, 1458, 1487, 1493, 1500, 1508, 1519, 1623, 1669, 3019, 3028, 3032, 3037, 3064, 3084, 3090, 3093, 3681
Zero-point energy: 98.7 kcal/mol
Entropy at 298.15 K (vibrations below 60 cm^-1 counted as 60): 366.8 J/(mol K)
Rotational constants (GHz): 3.354, 0.942, 0.758

19
C7H9FN2
F 2.974 -2.261 -1.649
C 2.080 -1.464 -1.095
N 2.322 -0.312 -0.572
C 1.068 0.111 -0.136
C 0.112 -0.814 -0.422
N 0.786 -1.854 -1.051
C -1.342 -0.718 -0.124
C -1.646 0.742 0.230
C -0.607 1.322 1.193
C 0.786 1.397 0.559
H 0.411 -2.709 -1.416
H -1.610 -1.370 0.712
H -1.943 -1.031 -0.980
H -2.642 0.812 0.666
H -1.651 1.335 -0.687
H -0.919 2.313 1.522
H -0.559 0.689 2.083
H 1.545 1.587 1.318
H 0.835 2.227 -0.151

C=C([SiH3])/C=C\C, C5H10Si

Vibrational wavenumbers, cm⁻¹: 49, 130, 148, 191, 215, 292, 344, 456, 526, 627, 658, 734, 774, 796, 918, 943, 954, 961, 972, 976, 996, 1065, 1114, 1202, 1267, 1403, 1435, 1456, 1495, 1498, 1638, 1686, 2242, 2246, 2254, 3034, 3092, 3122, 3129, 3137, 3159, 3212
Zero-point energy: 80.8 kcal/mol
Entropy at 298.15 K (vibrations below 60 cm^-1 counted as 60): 369.5 J/(mol K)
Rotational constants (GHz): 5.240, 1.565, 1.398

16
C5H10Si
C -0.080 1.597 -0.553
C -0.478 0.319 -0.649
Si -2.288 -0.076 -0.867
C 0.478 -0.804 -0.602
C 1.391 -1.034 0.352
C 1.625 -0.220 1.585
H -0.787 2.416 -0.585
H 0.969 1.854 -0.457
H -2.792 -0.857 0.281
H -3.046 1.186 -0.979
H -2.488 -0.887 -2.087
H 0.395 -1.532 -1.403
H 2.010 -1.916 0.238
H 0.844 0.521 1.734
H 2.582 0.302 1.533
H 1.665 -0.868 2.460

CC(C)/C=C/C(F)(F)F, C6H9F3

Vibrational wavenumbers, cm⁻¹: 34, 89, 113, 136, 227, 254, 269, 336, 341, 412, 462, 476, 578, 591, 681, 853, 854, 889, 935, 970, 977, 1003, 1134, 1136, 1173, 1196, 1223, 1290, 1323, 1333, 1347, 1394, 1404, 1423, 1495, 1498, 1510, 1518, 1738, 3033, 3034, 3043, 3107, 3112, 3122, 3123, 3155, 3191
Zero-point energy: 89.4 kcal/mol
Entropy at 298.15 K (vibrations below 60 cm^-1 counted as 60): 406.9 J/(mol K)
Rotational constants (GHz): 3.295, 0.729, 0.687

18
C6H9F3
C -1.420 1.227 -1.019
C -0.585 -0.041 -0.858
C 0.270 -0.284 -2.100
C 0.290 0.072 0.351
C 0.231 -0.739 1.402
C 1.119 -0.599 2.589
F 0.408 -0.411 3.711
F 1.973 0.423 2.486
F 1.850 -1.708 2.783
H -2.046 1.403 -0.146
H -0.772 2.095 -1.151
H -2.063 1.152 -1.896
H -1.256 -0.892 -0.718
H 0.955 0.550 -2.258
H -0.359 -0.373 -2.985
H 0.861 -1.194 -2.004
H 1.015 0.880 0.350
H -0.471 -1.560 1.461

CCCOc1cccc(OC)c1, C10H14O2

Vibrational wavenumbers, cm⁻¹: 46, 60, 91, 120, 150, 205, 217, 247, 275, 285, 299, 404, 426, 465, 490, 574, 607, 630, 699, 739, 774, 790, 850, 864, 909, 938, 948, 978, 1006, 1021, 1091, 1102, 1109, 1144, 1178, 1182, 1184, 1208, 1235, 1280, 1297, 1316, 1326, 1374, 1386, 1418, 1428, 1476, 1487, 1494, 1504, 1506, 1517, 1519, 1522, 1534, 1642, 1658, 3004, 3022, 3042, 3042, 3057, 3088, 3090, 3116, 3134, 3156, 3190, 3214, 3228, 3230
Zero-point energy: 139.9 kcal/mol
Entropy at 298.15 K (vibrations below 60 cm^-1 counted as 60): 453.7 J/(mol K)
Rotational constants (GHz): 2.101, 0.436, 0.373

26
C10H14O2
C 1.793 -2.848 -2.478
C 0.358 -2.965 -1.987
C -0.153 -1.684 -1.369
O 0.637 -1.416 -0.219
C 0.355 -0.291 0.486
C 1.160 -0.062 1.609
C 0.936 1.060 2.380
C -0.074 1.974 2.067
C -0.862 1.732 0.951
O -1.876 2.539 0.536
C -2.133 3.690 1.315
C -0.654 0.600 0.154
H 2.127 -3.777 -2.937
H 2.463 -2.614 -1.654
H 1.884 -2.055 -3.221
H 0.274 -3.764 -1.250
H -0.306 -3.222 -2.815
H -0.065 -0.854 -2.077
H -1.203 -1.781 -1.079
H 1.939 -0.771 1.847
H 1.555 1.239 3.248
H -0.226 2.842 2.688
H -2.409 3.421 2.336
H -2.963 4.197 0.835
H -1.266 4.352 1.338
H -1.294 0.460 -0.702